**Calculated bond lengths and angles (gas phase, atoms numbered as in the SMILES, hydrogens last)**

CN(c1ccc(F)cc1)c1nccc(C(F)F)n1:

bond	length (Å)
C1-N2	1.457
N2-C3	1.421
C3:C4	1.393
C4:C5	1.388
C5:C6	1.384
C6-F7	1.343
C6:C8	1.381
C8:C9	1.391
N2-C10	1.364
C10:N11	1.345
N11:C12	1.329
C12:C13	1.387
C13:C14	1.386
C14-C15	1.505
C15-F16	1.355
C15-F17	1.359
C14:N18	1.326
C9:C3	1.392
N18:C10	1.344
C1-H19	1.091
C1-H20	1.085
C1-H21	1.086
C4-H22	1.079
C5-H23	1.080
C8-H24	1.080
C9-H25	1.081
C12-H26	1.083
C13-H27	1.077
C15-H28	1.087

angle	value (degrees)
C1-N2-C3	118.5
C1-N2-C10	118.6
C3-N2-C10	121.8
N2-C3-C4	120.9
N2-C3-C9	119.4
C4-C3-C9	119.6
C3-C4-C5	120.3
C4-C5-C6	118.8
C5-C6-F7	118.9
C5-C6-C8	122.2
F7-C6-C8	119.0
C6-C8-C9	118.5
C8-C9-C3	120.6
N2-C10-N11	116.3

CN(c1ccc(NO)cc1)c1cccnn1:

bond	length (Å)
C1-N2	1.458
N2-C3	1.423
C3:C4	1.395
C4:C5	1.386
C5:C6	1.396
C6-N7	1.413
N7-O8	1.422
C6:C9	1.391
C9:C10	1.390
N2-C11	1.377
C11:C12	1.413
C12:C13	1.367
C13:C14	1.401
C14:N15	1.321
N15:N16	1.337
C10:C3	1.390
N16:C11	1.336
C1-H17	1.086
C1-H18	1.085
C1-H19	1.093
C4-H20	1.082
C5-H21	1.083
N7-H22	1.012
O8-H23	0.960
C9-H24	1.078
C10-H25	1.081
C12-H26	1.080
C13-H27	1.080
C14-H28	1.081

angle	value (degrees)
C1-N2-C3	116.6
C1-N2-C11	118.2
C3-N2-C11	119.5
N2-C3-C4	121.2
N2-C3-C10	119.8
C4-C3-C10	119.0
C3-C4-C5	120.4
C4-C5-C6	120.2
C5-C6-N7	118.2
C5-C6-C9	119.7
N7-C6-C9	122.0
C6-N7-O8	111.6
C6-C9-C10	119.7
C9-C10-C3	120.9